**Conformers (calculated, gas phase, atoms numbered as in the SMILES, hydrogens last, ±0.004 eV)**

CS(=O)(=O)[C@](F)(CO)c1nnns1

conformer,shape,energy above the lowest (eV)
1,C1-S2-C5-F6 -176°; S2-C5-C7-O8 -66°; C5-C7-O8-H19 -66°; S2-C5-C9-N10 106°; hydrogen bond O8-H···N10 2.11 Å,0.000
2,C1-S2-C5-F6 32°; S2-C5-C7-O8 48°; C5-C7-O8-H19 -85°; S2-C5-C9-N10 86°; hydrogen bond O8-H···O3 2.29 Å,0.035
3,C1-S2-C5-F6 79°; S2-C5-C7-O8 -47°; C5-C7-O8-H19 -64°; S2-C5-C9-N10 104°; hydrogen bond O8-H···N10 2.27 Å,0.044
4,C1-S2-C5-F6 -49°; S2-C5-C7-O8 -177°; C5-C7-O8-H19 -73°; S2-C5-C9-N10 -42°,0.053
5,C1-S2-C5-F6 45°; S2-C5-C7-O8 60°; C5-C7-O8-H19 -171°; S2-C5-C9-N10 107°,0.085

CC(=O)Oc1nc2ccc(CN)cc2[nH]1

conformer,shape,energy above the lowest (eV)
1,C1-C2-O4-C5 -179°; C2-O4-C5-N6 -178°; C9-C10-C11-N12 -149°; C10-C11-N12-H23 -176°; hydrogen bond N15-H···O3 2.03 Å,0.000
2,C1-C2-O4-C5 180°; C2-O4-C5-N6 -180°; C9-C10-C11-N12 86°; C10-C11-N12-H23 -58°; hydrogen bond N15-H···O3 2.02 Å,0.009
3,C1-C2-O4-C5 -180°; C2-O4-C5-N6 178°; C9-C10-C11-N12 -49°; C10-C11-N12-H23 -63°; hydrogen bond N15-H···O3 2.02 Å,0.017
4,C1-C2-O4-C5 -172°; C2-O4-C5-N6 94°; C9-C10-C11-N12 151°; C10-C11-N12-H23 -67°,0.110